## Conformers, calculated (isolated molecules, atoms numbered as in the SMILES, hydrogens last, machine-learned potential, ±0.1 kcal/mol)

### CS(=O)(=O)[C@H]1CCC[C@H](CO)C1

conformer: shape | energy above the lowest (kcal/mol)
- 1: C1-S2-C5-C6 178°; C8-C9-C10-O11 178°; C9-C10-O11-H26 -177°; S2 on C5 axial; C10 on C9 equatorial | 0.00
- 2: C1-S2-C5-C6 60°; C8-C9-C10-O11 59°; C9-C10-O11-H26 175°; S2 on C5 equatorial; C10 on C9 axial | 0.38
- 3: C1-S2-C5-C6 64°; C8-C9-C10-O11 -65°; C9-C10-O11-H26 -178°; S2 on C5 equatorial; C10 on C9 axial | 0.52
- 4: C1-S2-C5-C6 176°; C8-C9-C10-O11 61°; C9-C10-O11-H26 -180°; S2 on C5 equatorial; C10 on C9 axial | 0.58
- 5: C1-S2-C5-C6 -64°; C8-C9-C10-O11 177°; C9-C10-O11-H26 -64°; S2 on C5 equatorial; C10 on C9 axial | 1.26

### CS(=O)(=O)[C@H]1CCC[C@@H](F)C1

- 1: C1-S2-C5-C6 176°; S2 on C5 equatorial; F10 on C9 equatorial | 0.00
- 2: C1-S2-C5-C6 -65°; S2 on C5 equatorial; F10 on C9 equatorial | 0.26
- 3: C1-S2-C5-C6 -54°; S2 on C5 axial; F10 on C9 axial | 2.88
- 4: C1-S2-C5-C6 -158°; S2 on C5 axial; F10 on C9 axial | 4.39
- 5: C1-S2-C5-C6 64° | 5.32

### CS(=O)(=O)[C@H]1CCC[C@H](N)C1

- 1: C1-S2-C5-C6 63°; C8-C9-N10-H23 59°; S2 on C5 equatorial; N10 on C9 axial | 0.00
- 2: C1-S2-C5-C6 -62°; C8-C9-N10-H23 60°; S2 on C5 equatorial; N10 on C9 axial | 0.61
- 3: C1-S2-C5-C6 175°; C8-C9-N10-H23 68°; S2 on C5 equatorial; N10 on C9 axial | 1.52
- 4: C1-S2-C5-C6 70°; C8-C9-N10-H23 176°; S2 on C5 axial; N10 on C9 equatorial | 1.68
- 5: C1-S2-C5-C6 167°; C8-C9-N10-H23 174°; S2 on C5 axial; N10 on C9 equatorial | 2.03

### CS(=O)(=O)[C@H]1CCC[C@@H](N)C1

- 1: C1-S2-C5-C6 -65°; C8-C9-N10-H23 -59°; S2 on C5 equatorial; N10 on C9 equatorial | 0.00
- 2: C1-S2-C5-C6 176°; C8-C9-N10-H23 -58°; S2 on C5 equatorial; N10 on C9 equatorial | 0.11
- 3: C1-S2-C5-C6 62°; C8-C9-N10-H23 -180°; S2 on C5 equatorial; N10 on C9 equatorial | 0.11
- 4: C1-S2-C5-C6 62°; C8-C9-N10-H23 -60°; S2 on C5 equatorial; N10 on C9 equatorial | 0.24
- 5: C1-S2-C5-C6 174°; C8-C9-N10-H23 61°; S2 on C5 equatorial; N10 on C9 equatorial | 0.38

### CS(=O)(=O)[C@H]1CCC[C@H](N=[N+]=[N-])C1

- 1: C1-S2-C5-C6 170°; C8-C9-N10-N11 59°; S2 on C5 equatorial; N10 on C9 axial | 0.00
- 2: C1-S2-C5-C6 65°; C8-C9-N10-N11 62°; S2 on C5 equatorial; N10 on C9 axial | 0.22
- 3: C1-S2-C5-C6 65°; C8-C9-N10-N11 172°; S2 on C5 equatorial; N10 on C9 axial | 0.31
- 4: C1-S2-C5-C6 166°; C8-C9-N10-N11 67°; S2 on C5 axial; N10 on C9 equatorial | 1.51
- 5: C1-S2-C5-C6 166°; C8-C9-N10-N11 -59°; S2 on C5 axial; N10 on C9 equatorial | 1.77

### CS(=O)(=O)[C@H]1CCC[C@@H](N=[N+]=[N-])C1

- 1: C1-S2-C5-C6 175°; C8-C9-N10-N11 -64°; S2 on C5 equatorial; N10 on C9 equatorial | 0.00
- 2: C1-S2-C5-C6 173°; C8-C9-N10-N11 -172°; S2 on C5 equatorial; N10 on C9 equatorial | 0.07
- 3: C1-S2-C5-C6 175°; C8-C9-N10-N11 59°; S2 on C5 equatorial; N10 on C9 equatorial | 0.09
- 4: C1-S2-C5-C6 64°; C8-C9-N10-N11 -172°; S2 on C5 equatorial; N10 on C9 equatorial | 0.18
- 5: C1-S2-C5-C6 64°; C8-C9-N10-N11 -66°; S2 on C5 equatorial; N10 on C9 equatorial | 0.30